Reaction energies, computed (isolated molecules, 298.15 K, from a machine-learned potential, ±2 kJ/mol)

{"reaction": "CC(C)C1=CCCC1 + hydrogen chloride, Cl ⇌ CC(C)C1CCCC1Cl", "type": "addition of hydrogen chloride to the C=C bond", "delta_h_kj_per_mol": -56, "delta_g_kj_per_mol": -10}
{"reaction": "CC(C)C1=CCCC1 + hydrogen chloride, Cl ⇌ CC(C)C1(Cl)CCCC1", "type": "addition of hydrogen chloride to the C=C bond", "delta_h_kj_per_mol": -63, "delta_g_kj_per_mol": -16}
{"reaction": "CC(CO)CCC#N + methane, C ⇌ CC(C)CCC#N + methanol, CO", "type": "exchange of groups with methane", "delta_h_kj_per_mol": 25, "delta_g_kj_per_mol": 16}
{"reaction": "CC(CO)CCC#N + methane, C ⇌ hydrogen cyanide, C#N + CCCC(C)CO", "type": "exchange of groups with methane", "delta_h_kj_per_mol": 48, "delta_g_kj_per_mol": 43}